Geometry and vibrations (computed, isolated molecules, Å, at the energy minimum)

C/C(=C\S(C)(=O)=O)CCl, C5H9ClO2S

Harmonic vibrations (cm^-1): 37, 43, 86, 132, 176, 216, 228, 285, 294, 347, 368, 448, 504, 519, 576, 721, 759, 802, 848, 880, 940, 974, 980, 1048, 1064, 1172, 1186, 1207, 1297, 1346, 1357, 1377, 1424, 1459, 1462, 1485, 1487, 1506, 1686, 3045, 3058, 3091, 3105, 3162, 3164, 3175, 3180, 3188
Zero-point energy: 87.1 kcal/mol
Entropy at 298.15 K (vibrations below 60 cm^-1 counted as 60): 431.6 J/(mol K)
Rotational constants (GHz): 2.563, 0.555, 0.538

18
C/C(=C\S(C)(=O)=O)CCl
C 1.239 1.082 -0.540
C 0.366 0.720 0.620
C -0.799 0.063 0.569
S -1.604 -0.519 -0.885
C -0.717 -1.992 -1.289
O -2.926 -0.895 -0.481
O -1.416 0.409 -1.961
C 0.859 1.150 1.969
Cl 2.353 0.263 2.408
H 1.425 2.156 -0.530
H 2.205 0.589 -0.430
H 0.793 0.821 -1.492
H -1.358 -0.175 1.464
H -1.197 -2.394 -2.179
H 0.319 -1.739 -1.497
H -0.795 -2.693 -0.463
H 1.120 2.205 1.969
H 0.133 0.949 2.750

C/C(=C/S(C)(=O)=O)c1ccccc1, C10H12O2S

Harmonic vibrations (cm^-1): 50, 52, 84, 120, 181, 182, 191, 212, 250, 289, 328, 372, 392, 410, 468, 509, 533, 574, 593, 629, 711, 718, 757, 778, 819, 864, 871, 940, 974, 978, 993, 1011, 1017, 1034, 1049, 1061, 1099, 1108, 1162, 1175, 1205, 1221, 1310, 1348, 1357, 1361, 1375, 1415, 1457, 1463, 1477, 1485, 1489, 1532, 1622, 1648, 1675, 3040, 3062, 3106, 3139, 3165, 3178, 3183, 3184, 3188, 3198, 3209, 3220
Zero-point energy: 125.6 kcal/mol
Entropy at 298.15 K (vibrations below 60 cm^-1 counted as 60): 466.8 J/(mol K)
Rotational constants (GHz): 1.194, 0.525, 0.440

25
C/C(=C/S(C)(=O)=O)c1ccccc1
C 0.734 1.303 2.362
C 0.728 0.836 0.934
C 1.824 0.993 0.181
S 2.089 0.485 -1.486
C 1.582 -1.205 -1.564
O 3.512 0.515 -1.663
O 1.249 1.240 -2.373
C -0.534 0.214 0.463
C -1.041 -0.909 1.124
C -2.214 -1.512 0.692
C -2.909 -0.985 -0.393
C -2.423 0.145 -1.040
C -1.241 0.744 -0.618
H -0.050 2.047 2.510
H 0.515 0.473 3.035
H 1.693 1.734 2.637
H 2.717 1.460 0.577
H 1.824 -1.520 -2.577
H 2.156 -1.777 -0.841
H 0.515 -1.284 -1.384
H -0.503 -1.325 1.966
H -2.587 -2.390 1.201
H -3.824 -1.452 -0.728
H -2.961 0.562 -1.880
H -0.853 1.608 -1.135

C/C(=C\[S@](C)=O)C(N)=O, C5H9NO2S

Harmonic vibrations (cm^-1): 41, 60, 111, 160, 169, 223, 240, 250, 293, 331, 356, 398, 475, 509, 586, 600, 690, 745, 747, 806, 896, 955, 980, 1002, 1070, 1095, 1112, 1145, 1303, 1334, 1380, 1419, 1455, 1473, 1498, 1513, 1625, 1671, 1755, 3029, 3049, 3087, 3152, 3160, 3162, 3173, 3620, 3761
Zero-point energy: 88.1 kcal/mol
Entropy at 298.15 K (vibrations below 60 cm^-1 counted as 60): 428.2 J/(mol K)
Rotational constants (GHz): 2.794, 0.778, 0.646

18
C/C(=C\[S@](C)=O)C(N)=O
C 1.698 0.030 0.466
C 0.271 0.490 0.399
C -0.566 0.348 -0.635
S -0.247 -0.321 -2.239
C -1.569 -1.540 -2.164
O 1.025 -1.078 -2.270
C -0.336 1.192 1.591
N 0.487 1.336 2.659
O -1.483 1.603 1.601
H 1.998 -0.445 -0.461
H 1.829 -0.690 1.275
H 2.359 0.877 0.658
H -1.565 0.762 -0.543
H -1.367 -2.218 -1.338
H -2.525 -1.036 -2.036
H -1.546 -2.072 -3.111
H 1.422 0.980 2.669
H 0.117 1.780 3.479